## Effects of one substituent, calculated (isolated molecules, 298.15 K, from a machine-learned potential, ±0.6 kcal/mol)

### Bond dissociation enthalpy

substituent: molecule | product | bond dissociation enthalpy (kcal/mol)
carbamoyl: NC(=O)c1ccccc1C=O | NC(=O)c1[c]cccc1C=O + [H] | 111.7
benzyl: O=Cc1ccccc1Cc1ccccc1 | O=Cc1ccc[c]c1Cc1ccccc1 + [H] | 112.7
methyl: Cc1ccccc1C=O | Cc1[c]cccc1C=O + [H] | 112.8
hydroxymethyl: O=Cc1ccccc1CO | O=Cc1ccc[c]c1CO + [H] | 113.1
ethynyl: C#Cc1ccccc1C=O | C#Cc1[c]cccc1C=O + [H] | 114.2
acetoxy: CC(=O)Oc1ccccc1C=O | CC(=O)Oc1[c]cccc1C=O + [H] | 115.1
fluoro: O=Cc1ccccc1F | O=Cc1ccc[c]c1F + [H] | 115.5
nitro: O=Cc1ccccc1[N+](=O)[O-] | O=Cc1ccc[c]c1[N+](=O)[O-] + [H] | 115.6

### Proton affinity

substituent: molecule | product | proton affinity (kcal/mol)
H: c1csc(-c2ccncn2)c1 | c1csc(-c2ccnc[nH+]2)c1 | 218.5
mercapto: Sc1nccc(-c2cccs2)n1 | Sc1nccc(-c2cccs2)[nH+]1 | 218.7
ethynyl: C#Cc1nccc(-c2cccs2)n1 | C#Cc1nccc(-c2cccs2)[nH+]1 | 219.9
4-fluorophenyl: Fc1ccc(-c2nccc(-c3cccs3)n2)cc1 | Fc1ccc(-c2nccc(-c3cccs3)[nH+]2)cc1 | 222.0
acetyl: CC(=O)c1nccc(-c2cccs2)n1 | CC(=O)c1nccc(-c2cccs2)[nH+]1 | 225.1
methylsulfinyl: CS(=O)c1nccc(-c2cccs2)n1 | CS(=O)c1nccc(-c2cccs2)[nH+]1 | 225.3
dimethylamino: CN(C)c1nccc(-c2cccs2)n1 | CN(C)c1nccc(-c2cccs2)[nH+]1 | 229.3